Geometry of CC[C@@H]1CC[C@H]1C(=O)Nc1nnc(OC)c2ccccc12, C16H19N3O2, computed (isolated molecules, Å, at the energy minimum):

Rotational constants (GHz): 0.631, 0.165, 0.142

40
CC[C@@H]1CC[C@H]1C(=O)Nc1nnc(OC)c2ccccc12 C16H19N3O2
C -1.14 -0.43 1.40
C 1.72 1.72 -2.76
H 4.22 0.18 -1.74
C 0.75 1.57 -3.91
C 1.98 0.48 -1.86
C -1.71 0.72 0.83
O 1.10 1.32 0.19
H -1.33 1.11 -0.10
H 3.49 1.20 -3.92
H -0.76 0.46 -2.81
H -3.09 -0.67 4.19
N 0.37 -2.31 1.31
C -0.07 -1.19 0.82
O -1.58 -2.63 4.23
H 1.06 0.74 -4.54
H 0.80 2.47 -4.53
C -0.68 1.36 -3.43
C -1.03 -3.86 4.69
H 0.04 -3.76 4.85
C 1.18 0.39 -0.59
H 1.43 2.54 -2.11
C 3.45 0.95 -1.75
C -2.76 1.35 1.47
C -3.25 0.86 2.69
H -1.54 -4.08 5.62
H -4.07 1.38 3.18
C -1.66 -0.93 2.60
H -3.20 2.23 1.03
H -1.37 1.25 -4.26
H 3.70 2.76 -3.09
H 1.90 -0.44 -2.45
H -1.20 -4.65 3.96
C -1.09 -2.15 3.08
C 3.24 1.78 -3.03
N -0.16 -2.82 2.46
H 0.91 -1.60 -0.90
H -1.02 2.20 -2.82
N 0.53 -0.81 -0.40
C -2.72 -0.27 3.26
H 3.55 1.59 -0.87